Geometry, computed (gas phase, Å, at the energy minimum)

30
C9H17NO2S
H 1.673 -0.495 0.246
H -2.243 -3.200 -0.119
H -2.251 -2.627 -1.807
C -1.727 -3.238 -1.075
H -2.052 -0.995 0.566
H 0.222 -2.682 1.347
C 0.052 1.755 0.470
O 2.219 1.830 -0.674
C 2.245 3.213 -0.946
C 1.100 -0.234 -0.647
H 0.430 -2.308 3.044
C -0.508 -0.861 1.995
H -0.831 -0.578 -1.493
C -0.258 -0.927 -0.627
H -1.706 -4.267 -1.425
S -0.013 -2.702 -0.933
H 0.596 1.595 1.403
C 0.917 1.275 -0.687
N 0.053 -2.083 2.140
H 0.428 1.545 -1.636
H -0.140 2.825 0.382
H 1.678 -0.548 -1.516
H 1.698 3.442 -1.867
C -1.073 -0.509 0.610
H -1.862 1.223 -0.378
H -1.854 1.341 1.380
C -1.279 1.007 0.521
H 3.288 3.490 -1.075
O -0.623 -0.091 2.932
H 1.822 3.801 -0.129

Structure: CO[C@@H]1CC[C@H](C(N)=O)[C@H](SC)C1

27
C8H16ClNO
H 1.761 0.742 0.860
H 0.817 -0.936 2.434
C -0.156 -3.833 0.181
H 0.921 -3.982 0.055
C 0.358 2.779 -0.391
H -1.714 -0.833 -0.310
H -0.816 -0.417 2.042
H -0.614 -3.746 -0.807
C -0.110 1.397 0.038
H -1.147 1.494 0.389
H 1.161 -1.710 0.138
H 0.460 3.402 0.505
C 0.142 -1.511 0.490
O -0.420 -2.711 0.993
H 0.711 1.537 2.019
C -0.685 -0.951 -0.663
C -0.192 0.411 -1.122
H -1.392 3.682 -0.950
H -0.823 0.820 -1.905
Cl 1.423 0.220 -1.919
H -0.700 -1.638 -1.507
H -0.122 4.132 -1.853
H -0.579 -4.697 0.686
N -0.547 3.342 -1.391
H 1.348 2.694 -0.838
C 0.195 -0.523 1.640
C 0.721 0.834 1.184

Structure: CO[C@@H]1CC[C@@H](CN)[C@@H](Cl)C1

27
C8H16ClNO
H -1.668 -1.988 0.349
C 0.777 0.981 -0.261
H 2.249 -1.283 -2.415
C 0.824 -0.185 -1.252
H 0.234 0.084 -2.135
H -1.875 -0.857 -0.984
O -2.615 0.260 1.211
H 2.615 0.429 -2.242
N 3.109 -0.832 -0.579
C 0.167 -1.398 -0.608
C -1.263 0.061 0.843
H -0.684 -0.205 1.741
C 2.254 -0.456 -1.707
H 1.227 1.862 -0.723
C -1.244 -1.107 -0.129
H -0.629 2.128 0.903
H 0.797 -1.755 0.204
H -1.263 1.583 -0.648
Cl 0.098 -2.769 -1.775
H -3.830 1.087 2.591
C -2.767 1.047 2.370
H 3.907 -1.357 -0.905
H 1.389 0.728 0.610
H -2.399 2.066 2.228
C -0.641 1.292 0.202
H -2.241 0.598 3.219
H 3.472 -0.014 -0.110

Structure: CO[C@@H]1CC[C@@H](CN)[C@H](Cl)C1

26
C8H15ClO2
H -1.190 -1.973 0.979
H -1.870 0.432 0.565
H -2.541 -0.027 -1.002
C 1.648 -0.251 2.214
C -0.980 -2.069 -0.089
Cl -1.077 1.608 -2.828
H 1.438 0.939 -1.616
C 0.755 -0.250 0.029
C 0.095 2.134 -0.422
O 0.062 -3.013 -0.313
O 0.488 -0.124 1.423
C -1.634 0.306 -0.496
H 2.095 -1.241 2.091
C -1.220 1.668 -1.026
H -0.305 -0.869 -1.702
C -0.527 -0.734 -0.640
H -0.212 -3.856 0.050
H 1.346 -0.120 3.250
H -0.090 2.316 0.639
H -1.896 -2.378 -0.602
H -2.003 2.400 -0.848
H 2.101 1.435 -0.069
H 0.396 3.077 -0.875
H 2.397 0.506 1.968
H 1.533 -1.004 -0.117
C 1.193 1.086 -0.562

Structure: CO[C@@H]1CC[C@@H](Cl)C[C@@H]1CO